## Computed reaction enthalpies from bond strengths (gas phase, 298.15 K, bond dissociation enthalpies in kJ/mol, machine-learned potential, ±2 kJ/mol)

CC(C[N+](=O)[O-])[N+](=O)[O-] + O -> CC(CO)[N+](=O)[O-] + O=[NH+][O-]: ΔH 44.7 kJ/mol
  broken: C-N in CC(C[N+](=O)[O-])[N+](=O)[O-] 245.9, O-H in O 496.4
  formed: C-O in CC(CO)[N+](=O)[O-] 403.1, N-H in O=[NH+][O-] 294.5